**Calculated bond dissociation enthalpies (isolated molecules, 298.15 K, ±0.4 kcal/mol)**

**[N-]=[N+]=NCC1CCC1**

| bond | radicals formed | bond dissociation enthalpy (kcal/mol) |
| --- | --- | --- |
| C-N | [N]=[N+]=[N-] + [CH2]C1CCC1 | 71.8 |
| C-C | [CH2]N=[N+]=[N-] + [CH]1CCC1 | 82.7 |
| C-H | [N-]=[N+]=N[CH]C1CCC1 + hydrogen atom ([H]) | 90.0 |
| C-H | [N-]=[N+]=NC[C]1CCC1 + hydrogen atom ([H]) | 99.1 |
| C-H | [N-]=[N+]=NCC1C[CH]C1 + hydrogen atom ([H]) | 100.3 |
| C-H | [N-]=[N+]=NCC1[CH]CC1 + hydrogen atom ([H]) | 100.5 |

**[N-]=[N+]=NCC=O**

| bond | radicals formed | bond dissociation enthalpy (kcal/mol) |
| --- | --- | --- |
| C-N | [N]=[N+]=[N-] + [CH2]C=O | 62.8 |
| C-C | [CH2]N=[N+]=[N-] + formyl radical ([CH]=O) | 72.8 |
| C-H | [N-]=[N+]=N[CH]C=O + hydrogen atom ([H]) | 78.9 |
| C-H | [N-]=[N+]=NC[C]=O + hydrogen atom ([H]) | 89.1 |

**[N-]=[N+]=NCCC(=O)O**

| bond | radicals formed | bond dissociation enthalpy (kcal/mol) |
| --- | --- | --- |
| C-N | [N]=[N+]=[N-] + [CH2]CC(=O)O | 71.7 |
| C-C | [CH2]N=[N+]=[N-] + [CH2]C(=O)O | 77.4 |
| C-H | [N-]=[N+]=N[CH]CC(=O)O + hydrogen atom ([H]) | 91.3 |
| C-C | [CH2]CN=[N+]=[N-] + O=[C]O | 93.2 |
| C-H | [N-]=[N+]=NC[CH]C(=O)O + hydrogen atom ([H]) | 95.6 |
| C-O | [N-]=[N+]=NCC[C]=O + hydroxyl radical ([OH]) | 109.8 |
| O-H | [N-]=[N+]=NCCC([O])=O + hydrogen atom ([H]) | 110.5 |

**[N-]=[N+]=NCCCO**

| bond | radicals formed | bond dissociation enthalpy (kcal/mol) |
| --- | --- | --- |
| C-N | [N]=[N+]=[N-] + [CH2]CCO | 73.2 |
| C-C | [CH2]N=[N+]=[N-] + [CH2]CO | 82.3 |
| C-C | [CH2]CN=[N+]=[N-] + [CH2]O | 88.1 |
| C-H | [N-]=[N+]=N[CH]CCO + hydrogen atom ([H]) | 91.2 |
| C-H | [N-]=[N+]=NCC[CH]O + hydrogen atom ([H]) | 93.8 |
| C-O | [CH2]CCN=[N+]=[N-] + hydroxyl radical ([OH]) | 95.1 |
| C-H | [N-]=[N+]=NC[CH]CO + hydrogen atom ([H]) | 100.9 |
| O-H | [N-]=[N+]=NCCC[O] + hydrogen atom ([H]) | 105.1 |

**[N-]=[N+]=NCCO**

| bond | radicals formed | bond dissociation enthalpy (kcal/mol) |
| --- | --- | --- |
| C-N | [N]=[N+]=[N-] + [CH2]CO | 73.4 |
| C-C | [CH2]N=[N+]=[N-] + [CH2]O | 79.4 |
| C-H | [N-]=[N+]=N[CH]CO + hydrogen atom ([H]) | 92.1 |
| C-H | [N-]=[N+]=NC[CH]O + hydrogen atom ([H]) | 95.5 |
| C-O | [CH2]CN=[N+]=[N-] + hydroxyl radical ([OH]) | 96.0 |
| O-H | [N-]=[N+]=NCC[O] + hydrogen atom ([H]) | 106.7 |

**[N-]=[N+]=NCCc1ccccc1**

| bond | radicals formed | bond dissociation enthalpy (kcal/mol) |
| --- | --- | --- |
| C-C | [CH2]N=[N+]=[N-] + benzyl radical ([CH2]c1ccccc1) | 70.0 |
| C-N | [N]=[N+]=[N-] + [CH2]Cc1ccccc1 | 73.4 |
| C-H | [N-]=[N+]=NC[CH]c1ccccc1 + hydrogen atom ([H]) | 89.4 |
| C-H | [N-]=[N+]=N[CH]Cc1ccccc1 + hydrogen atom ([H]) | 91.8 |
| C-C | [CH2]CN=[N+]=[N-] + phenyl radical ([c]1ccccc1) | 104.2 |
| C-H | [N-]=[N+]=NCCc1[c]cccc1 + hydrogen atom ([H]) | 112.4 |
| C-H | [N-]=[N+]=NCCc1c[c]ccc1 + hydrogen atom ([H]) | 112.7 |
| C-H | [N-]=[N+]=NCCc1cc[c]cc1 + hydrogen atom ([H]) | 113.0 |